Geometry, calculated (gas phase, Å, at the energy minimum)

**CC(=O)[C@H]1CCO[C@H](B(O)O)[C@](F)(CO)[C@H]1S, C9H16BFO5S**

33
CC(=O)[C@H]1CCO[C@H](B(O)O)[C@](F)(CO)[C@H]1S
C 1.0562 -2.8594 -1.9198
C 0.0690 -2.6924 -0.7984
O -0.3506 -3.6312 -0.1562
C -0.3543 -1.2596 -0.4825
C -1.8311 -1.2074 -0.0981
C -2.2950 0.0844 0.5696
O -1.5802 1.2429 0.1416
C -0.4625 1.5770 0.9601
B -0.2869 3.1695 0.9296
O 0.7581 3.8048 1.5158
O -1.2275 3.9170 0.3114
C 0.7818 0.8023 0.5199
F 1.7907 1.1303 1.4592
C 1.2808 1.3137 -0.8259
O 2.3472 0.5555 -1.3604
C 0.6631 -0.7222 0.5481
S 0.3597 -1.2975 2.2563
H 1.8424 -2.1071 -1.8565
H 1.4717 -3.8620 -1.9121
H 0.5342 -2.6895 -2.8637
H -0.2006 -0.6808 -1.3940
H -2.4026 -1.3747 -1.0125
H -2.0561 -2.0402 0.5680
H -3.3405 0.2668 0.3255
H -2.2062 0.0001 1.6529
H -0.6657 1.2805 1.9972
H 1.3824 3.1906 1.9066
H -1.8966 3.3337 -0.0607
H 1.5684 2.3598 -0.6952
H 0.4676 1.2800 -1.5468
H 3.1305 0.7365 -0.8359
H 1.6502 -1.0842 0.2623
H 0.0024 -2.5371 1.8946

Rotational constants (GHz): 0.663, 0.313, 0.290

**CC(=O)CC(=O)CCC(=O)c1ccc(C#N)cc1, C14H13NO3**

31
CC(=O)CC(=O)CCC(=O)c1ccc(C#N)cc1
C 0.7457 5.5810 -0.7408
C 0.2912 4.2441 -1.2622
O 0.3074 3.9718 -2.4422
C -0.1996 3.2596 -0.2186
C -0.7518 1.9841 -0.8073
O -1.9093 1.6701 -0.6386
C 0.1859 1.1015 -1.6055
C -0.0731 -0.3611 -1.2956
C 0.2463 -0.6713 0.1491
O 0.6554 0.1958 0.8969
C 0.0497 -2.0666 0.6509
C -0.4781 -3.0749 -0.1556
C -0.6536 -4.3562 0.3484
C -0.2950 -4.6307 1.6680
C -0.4697 -5.9549 2.1924
N -0.6074 -7.0241 2.6154
C 0.2346 -3.6257 2.4829
C 0.4024 -2.3506 1.9719
H 1.5007 5.4468 0.0336
H 1.1443 6.1775 -1.5549
H -0.0976 6.0985 -0.2830
H 0.6389 3.0055 0.4365
H -0.9672 3.7307 0.3956
H 1.2210 1.3693 -1.4022
H -0.0037 1.3092 -2.6585
H -1.1232 -0.5986 -1.4761
H 0.5202 -1.0140 -1.9391
H -0.7609 -2.8680 -1.1769
H -1.0649 -5.1405 -0.2694
H 0.5058 -3.8533 3.5032
H 0.8057 -1.5555 2.5816

Rotational constants (GHz): 1.708, 0.139, 0.134

**Fc1cc2cc(Cl)c(F)cc2[nH]1, C8H4ClF2N**

16
Fc1cc2cc(Cl)c(F)cc2[nH]1
F -1.2317 0.7849 3.4562
C -0.8106 0.3961 2.2659
C -0.6786 -0.8521 1.7556
C -0.1802 -0.6551 0.4201
C 0.1562 -1.5310 -0.6143
C 0.6151 -1.0066 -1.8095
Cl 1.0348 -2.0508 -3.1154
C 0.7422 0.3781 -1.9765
F 1.1916 0.8506 -3.1443
C 0.4202 1.2751 -0.9803
C -0.0418 0.7350 0.2149
N -0.4372 1.3652 1.3750
H -0.9002 -1.7750 2.2579
H 0.0637 -2.6012 -0.5039
H 0.5336 2.3353 -1.1508
H -0.4772 2.3514 1.5494

Rotational constants (GHz): 2.223, 0.444, 0.370

**O=C(c1cnc2ccnnc2n1)N1CCNC1, C10H10N6O**

27
O=C(c1cnc2ccnnc2n1)N1CCNC1
O 0.4556 -0.6199 2.6970
C 0.3479 -0.6189 1.4735
C -0.0318 0.6677 0.7917
C 0.0945 1.8712 1.5640
N -0.2513 3.0413 1.1025
C -0.7599 3.0460 -0.1681
C -1.1848 4.2325 -0.7744
C -1.6772 4.1316 -2.0504
N -1.7657 2.9628 -2.7398
N -1.3781 1.8477 -2.1913
C -0.8835 1.8691 -0.9255
N -0.5059 0.6596 -0.4241
N 0.5277 -1.7209 0.7282
C 0.8257 -2.9832 1.4018
C 0.8404 -3.9624 0.2280
N 1.2611 -3.1681 -0.9278
C 0.5866 -1.9014 -0.7446
H 0.4905 1.8033 2.5673
H -1.1201 5.1709 -0.2434
H -2.0311 4.9940 -2.5955
H 0.0700 -3.1991 2.1541
H 1.7938 -2.9227 1.9022
H 1.5033 -4.8082 0.3842
H -0.1650 -4.3385 0.0373
H 2.2611 -3.0164 -0.8707
H 1.1185 -1.0895 -1.2278
H -0.4222 -1.9484 -1.1483

Rotational constants (GHz): 1.120, 0.276, 0.226